# Bond dissociation enthalpies of O=C(OCCc1ccccc1)C(O)Br, calculated (gas phase, 298.15 K, some bonds left out, machine-learned potential, ±0.6 kcal/mol)

| bond | radicals formed | bond dissociation enthalpy (kcal/mol) |
| --- | --- | --- |
| C-H | O=C(OCCc1cc[c]cc1)C(O)Br + hydrogen atom, [H] | 113.0 |
| C-H | O=C(OCCc1c[c]ccc1)C(O)Br + hydrogen atom, [H] | 112.7 |
| C-H | O=C(OCCc1[c]cccc1)C(O)Br + hydrogen atom, [H] | 112.6 |
| O-H | [O]C(Br)C(=O)OCCc1ccccc1 + hydrogen atom, [H] | 110.8 |
| C-C | [CH2]COC(=O)C(O)Br + phenyl radical, [c]1ccccc1 | 104.2 |
| C-O | O=[C]C(O)Br + [O]CCc1ccccc1 | 103.2 |
| C-H | O=C(O[CH]Cc1ccccc1)C(O)Br + hydrogen atom, [H] | 99.7 |
| C-O | O=C([CH]Br)OCCc1ccccc1 + hydroxyl radical, [OH] | 92.4 |
| C-H | O=C(OCCc1ccccc1)[C](O)Br + hydrogen atom, [H] | 90.6 |
| C-C | O=[C]OCCc1ccccc1 + O[CH]Br | 89.5 |
| C-H | O=C(OC[CH]c1ccccc1)C(O)Br + hydrogen atom, [H] | 89.0 |
| C-C | [CH2]OC(=O)C(O)Br + benzyl radical, [CH2]c1ccccc1 | 79.3 |
| C-Br | O=C([CH]O)OCCc1ccccc1 + bromine atom, [Br] | 56.0 |